**Conformers, computed (gas phase, atoms numbered as in the SMILES, hydrogens last, from a machine-learned potential, ±0.1 kcal/mol)**

**CS(=O)(=O)CC(=O)c1nc(Sc2ccccc2)cs1**

conformer: shape | relative energy (kcal/mol)
- 1: C1-S2-C5-C6 -114°; S2-C5-C6-O7 -108°; C5-C6-C8-N9 3°; N9-C10-S11-C12 -55°; C10-S11-C12-C13 141° | 0.00
- 2: C1-S2-C5-C6 -71°; S2-C5-C6-O7 86°; C5-C6-C8-N9 -9°; N9-C10-S11-C12 29°; C10-S11-C12-C13 42° | 0.05
- 3: C1-S2-C5-C6 -70°; S2-C5-C6-O7 85°; C5-C6-C8-N9 -9°; N9-C10-S11-C12 59°; C10-S11-C12-C13 6° | 0.28
- 4: C1-S2-C5-C6 -68°; S2-C5-C6-O7 85°; C5-C6-C8-N9 -4°; N9-C10-S11-C12 79°; C10-S11-C12-C13 146° | 0.40
- 5: C1-S2-C5-C6 -71°; S2-C5-C6-O7 78°; C5-C6-C8-N9 -9°; N9-C10-S11-C12 180°; C10-S11-C12-C13 -92° | 0.61

**CS(=O)(=O)CC(=O)c1ncco1**

- 1: C1-S2-C5-C6 70°; S2-C5-C6-O7 -79°; C5-C6-C8-N9 8° | 0.00
- 2: C1-S2-C5-C6 108°; S2-C5-C6-O7 104°; C5-C6-C8-N9 -8° | 1.67
- 3: C1-S2-C5-C6 -68°; S2-C5-C6-O7 87°; C5-C6-C8-N9 173° | 2.35

**CS(=O)(=O)CC(=O)n1ncnc1N**

- 1: C1-S2-C5-C6 -73°; S2-C5-C6-O7 74°; C5-C6-N8-N9 -1°; N11-C12-N13-H20 15°; hydrogen bond N13-H···O7 2.07 Å | 0.00
- 2: C1-S2-C5-C6 110°; S2-C5-C6-O7 97°; C5-C6-N8-N9 -1°; N11-C12-N13-H20 169°; hydrogen bond N13-H···O7 2.07 Å | 0.46
- 3: C1-S2-C5-C6 -179°; S2-C5-C6-O7 -2°; C5-C6-N8-N9 2°; N11-C12-N13-H20 12°; hydrogen bond N13-H···O7 2.08 Å | 3.83
- 4: C1-S2-C5-C6 -148°; S2-C5-C6-O7 93°; C5-C6-N8-N9 -4°; N11-C12-N13-H20 17°; hydrogen bond N13-H···O7 2.08 Å | 3.96

**CS(=O)(=O)C[C@@H](CN(O)/C=N/O)n1nnnc1Cl**

- 1: C1-S2-C5-C6 84°; S2-C5-C6-C7 172°; C5-C6-C7-N8 -178°; C6-C7-N8-O9 -154°; C7-N8-O9-H27 108° | 0.00
- 2: C1-S2-C5-C6 175°; S2-C5-C6-C7 154°; C5-C6-C7-N8 82°; C6-C7-N8-O9 -58°; C7-N8-O9-H27 102°; hydrogen bond O9-H···N14 2.09 Å | 1.12
- 3: C1-S2-C5-C6 161°; S2-C5-C6-C7 61°; C5-C6-C7-N8 45°; C6-C7-N8-O9 -136°; C7-N8-O9-H27 84°; hydrogen bond O9-H···O4 2.00 Å | 1.75
- 4: C1-S2-C5-C6 56°; S2-C5-C6-C7 59°; C5-C6-C7-N8 45°; C6-C7-N8-O9 -138°; C7-N8-O9-H27 85°; hydrogen bond O9-H···O4 2.05 Å | 1.78
- 5: C1-S2-C5-C6 -173°; S2-C5-C6-C7 -54°; C5-C6-C7-N8 -48°; C6-C7-N8-O9 145°; C7-N8-O9-H27 -85°; hydrogen bond O9-H···O3 2.01 Å | 2.77

**CS(=O)(=O)C[C@@H](CN(O)/C=N\O)n1nnnc1Cl**

- 1: C1-S2-C5-C6 36°; S2-C5-C6-C7 77°; C5-C6-C7-N8 -67°; C6-C7-N8-O9 116°; C7-N8-O9-H27 -104°; hydrogen bond O9-H···O4 1.80 Å | 0.00
- 2: C1-S2-C5-C6 86°; S2-C5-C6-C7 173°; C5-C6-C7-N8 -59°; C6-C7-N8-O9 -69°; C7-N8-O9-H27 167°; hydrogen bond O9-H···O12 1.92 Å | 0.83
- 3: C1-S2-C5-C6 171°; S2-C5-C6-C7 76°; C5-C6-C7-N8 -180°; C6-C7-N8-O9 -115°; C7-N8-O9-H27 117° | 1.10
- 4: C1-S2-C5-C6 176°; S2-C5-C6-C7 161°; C5-C6-C7-N8 -70°; C6-C7-N8-O9 83°; C7-N8-O9-H27 113° | 1.64
- 5: C1-S2-C5-C6 -71°; S2-C5-C6-C7 163°; C5-C6-C7-N8 -174°; C6-C7-N8-O9 74°; C7-N8-O9-H27 -165°; hydrogen bond O9-H···O12 1.91 Å | 2.71

**CS(=O)(=O)C[C@@](O)(CO)Cc1nnco1**

- 1: C1-S2-C5-C6 167°; S2-C5-C6-O7 -71°; C5-C6-O7-H21 53°; C5-C6-C8-O9 49°; C6-C8-O9-H24 -86°; hydrogen bond O7-H···O4 2.05 Å; hydrogen bond O9-H···O3 2.03 Å | 0.00
- 2: C1-S2-C5-C6 -165°; S2-C5-C6-O7 67°; C5-C6-O7-H21 -47°; C5-C6-C8-O9 -60°; C6-C8-O9-H24 -56°; hydrogen bond O7-H···O4 1.94 Å | 0.25
- 3: C1-S2-C5-C6 -93°; S2-C5-C6-O7 -60°; C5-C6-O7-H21 54°; C5-C6-C8-O9 39°; C6-C8-O9-H24 62°; hydrogen bond O7-H···O3 1.91 Å; hydrogen bond O9-H···N12 1.88 Å | 0.57
- 4: C1-S2-C5-C6 -167°; S2-C5-C6-O7 69°; C5-C6-O7-H21 -52°; C5-C6-C8-O9 -174°; C6-C8-O9-H24 55°; hydrogen bond O7-H···O4 1.99 Å | 0.80
- 5: C1-S2-C5-C6 -165°; S2-C5-C6-O7 -148°; C5-C6-O7-H21 85°; C5-C6-C8-O9 -65°; C6-C8-O9-H24 85°; hydrogen bond O7-H···O9 2.15 Å; hydrogen bond O9-H···O3 1.98 Å | 1.62